Car cut from germanium, Ge51H68, heated, 1.5 ps at each temperature, calculated

temperature (K): 300, 700, 1100, 1600, 2200
bonds left from before heating: 100%, 100%, 100%, 100%, 100%
pieces: 1, 1, 1, 1, 1
outcome: holds its shape, holds its shape, holds its shape, holds its shape, holds its shape